**Computed bond dissociation enthalpies (gas phase, 298.15 K, machine-learned potential, ±0.5 kcal/mol)**

CC=CC1CC1Cl:

| bond | radicals formed | bond dissociation enthalpy (kcal/mol) |
| --- | --- | --- |
| C-H | [CH2]C=CC1CC1Cl + [H] | 86.5 |
| C-Cl | CC=CC1[CH]C1 + [Cl] | 92.1 |
| C-H | CC=C[C]1CC1Cl + [H] | 94.7 |
| C-C | [CH3] + [CH]=CC1CC1Cl | 102.6 |
| C-H | CC=CC1C[C]1Cl + [H] | 105.2 |
| C-H | CC=[C]C1CC1Cl + [H] | 107.7 |
| C-H | C[C]=CC1CC1Cl + [H] | 108.1 |
| C-H | CC=CC1[CH]C1Cl + [H] | 108.6 |
| C-C | [CH]=CC + ClC1[CH]C1 | 109.8 |

CC=CC1CC1[N+](=O)[O-]:

| bond | radicals formed | bond dissociation enthalpy (kcal/mol) |
| --- | --- | --- |
| C-N | CC=CC1[CH]C1 + O=[N+][O-] | 71.9 |
| C-H | [CH2]C=CC1CC1[N+](=O)[O-] + [H] | 87.2 |
| C-H | CC=C[C]1CC1[N+](=O)[O-] + [H] | 96.3 |
| C-C | [CH3] + [CH]=CC1CC1[N+](=O)[O-] | 103.1 |
| C-H | C[C]=CC1CC1[N+](=O)[O-] + [H] | 108.2 |
| C-H | CC=[C]C1CC1[N+](=O)[O-] + [H] | 108.4 |
| C-H | CC=CC1[CH]C1[N+](=O)[O-] + [H] | 111.0 |
| C-C | [CH]=CC + O=[N+]([O-])C1[CH]C1 | 111.4 |
| C-H | CC=CC1C[C]1[N+](=O)[O-] + [H] | 111.6 |

CN(C)C1CC1C=C[SiH3]:

| bond | radicals formed | bond dissociation enthalpy (kcal/mol) |
| --- | --- | --- |
| C-N | [CH3] + C[N]C1CC1C=C[SiH3] | 76.9 |
| Si-H | CN(C)C1CC1C=C[SiH2] + [H] | 90.2 |
| C-N | C[N]C + [SiH3]C=CC1[CH]C1 | 90.8 |
| C-H | [CH2]N(C)C1CC1C=C[SiH3] + [H] | 93.2 |
| C-H | CN(C)C1C[C]1C=C[SiH3] + [H] | 96.6 |
| C-H | CN(C)[C]1CC1C=C[SiH3] + [H] | 98.0 |
| C-Si | [CH]=CC1CC1N(C)C + [SiH3] | 99.1 |
| C-H | CN(C)C1CC1C=[C][SiH3] + [H] | 104.0 |
| C-H | CN(C)C1CC1[C]=C[SiH3] + [H] | 106.7 |
| C-H | CN(C)C1[CH]C1C=C[SiH3] + [H] | 109.2 |
| C-C | CN(C)C1[CH]C1 + [CH]=C[SiH3] | 110.0 |